Bonds broken and formed (calculated, isolated molecules, 298.15 K, bond dissociation enthalpies in kcal/mol, ±0.7 kcal/mol)

c1ccc(-c2c[nH]c3cc(C4CC4)ccc23)cc1 + hydrogen bromide, Br -> Brc1c[nH]c2cc(C3CC3)ccc12 + benzene, c1ccccc1
Broken: C-C in c1ccc(-c2c[nH]c3cc(C4CC4)ccc23)cc1 125.5, Br-H in hydrogen bromide, Br 87.2
Formed: C-Br in Brc1c[nH]c2cc(C3CC3)ccc12 87.9, C-H in benzene, c1ccccc1 112.6
ΔH = 212.7 - 200.5 = 12.2 kcal/mol

c1ccc(-c2ccc3c(C4CC4)c[nH]c3c2)cc1 + chlorine, ClCl -> Clc1cc2c(C3CC3)c[nH]c2cc1-c1ccccc1 + hydrogen chloride, Cl
Broken: C-H in c1ccc(-c2ccc3c(C4CC4)c[nH]c3c2)cc1 112.7, Cl-Cl in chlorine, ClCl 57.8
Formed: C-Cl in Clc1cc2c(C3CC3)c[nH]c2cc1-c1ccccc1 95.0, H-Cl in hydrogen chloride, Cl 103.0
ΔH = 170.5 - 198.0 = -27.5 kcal/mol

Brc1ccc2nc(-c3ccccc3)[nH]c2c1 + hydrogen chloride, Cl -> Clc1cccc(-c2nc3ccc(Br)cc3[nH]2)c1 + hydrogen, [H][H]
Broken: C-H in Brc1ccc2nc(-c3ccccc3)[nH]c2c1 112.9, Cl-H in hydrogen chloride, Cl 103.0
Formed: C-Cl in Clc1cccc(-c2nc3ccc(Br)cc3[nH]2)c1 96.7, H-H in hydrogen, [H][H] 104.1
ΔH = 215.9 - 200.8 = 15.1 kcal/mol